**Computed deprotonation enthalpies (gas phase, 298.15 K, machine-learned potential, ±2 kJ/mol)**

**O=[N+]([O-])c1cc(O)ccn1**

| ion formed | atom | deprotonation enthalpy (kJ/mol) |
| --- | --- | --- |
| O=[N+]([O-])c1cc([O-])ccn1 | O | 1359.9 |

**CC(=O)OCOC(=O)C(N)N(C)C**

| ion formed | atom | deprotonation enthalpy (kJ/mol) |
| --- | --- | --- |
| [CH2-]C(=O)OCOC(=O)C(N)N(C)C | C | 1494.4 |
| CC(=O)OCOC(=O)[C-](N)N(C)C | C | 1521.7 |
| CC(=O)OCOC(=O)C([NH-])N(C)C | N | 1584.0 |

**C=CCCc1cccc(O)c1**

| ion formed | atom | deprotonation enthalpy (kJ/mol) |
| --- | --- | --- |
| C=CCCc1cccc([O-])c1 | O | 1454.2 |

**CSc1c[nH]c2cc(N(C)C)ccc12**

| ion formed | atom | deprotonation enthalpy (kJ/mol) |
| --- | --- | --- |
| CSc1c[n-]c2cc(N(C)C)ccc12 | N | 1438.2 |

**C#CC1CCC=CC1S**

| ion formed | atom | deprotonation enthalpy (kJ/mol) |
| --- | --- | --- |
| C#CC1CCC=CC1[S-] | S | 1451.2 |
| [C-]#CC1CCC=CC1S | C | 1554.7 |

**CCC(O)C(=O)OCO**

| ion formed | atom | deprotonation enthalpy (kJ/mol) |
| --- | --- | --- |
| CC[C-](O)C(=O)OCO | C | 1519.5 |
| CCC([O-])C(=O)OCO | O | 1533.3 |

**CS(=O)(=O)C(c1nnns1)C(n1ncnc1C(F)=NO)[N+](=O)[O-]**

| ion formed | atom | deprotonation enthalpy (kJ/mol) |
| --- | --- | --- |
| CS(=O)(=O)[C-](c1nnns1)C(n1ncnc1C(F)=NO)[N+](=O)[O-] | C | 1299.0 |
| CS(=O)(=O)C(c1nnns1)[C-](n1ncnc1C(F)=NO)[N+](=O)[O-] | C | 1313.5 |
| CS(=O)(=O)C(c1nnns1)C(n1ncnc1C(F)=N[O-])[N+](=O)[O-] | O | 1353.0 |
| [CH2-]S(=O)(=O)C(c1nnns1)C(n1ncnc1C(F)=NO)[N+](=O)[O-] | C | 1407.3 |